Bond strengths (computed, isolated molecules, 298.15 K, ±0.6 kcal/mol)

[N-]=[N+]=Nc1ccc(C=O)cc1

bond: radicals formed, bond dissociation enthalpy (kcal/mol)
- C-N: [N]=[N+]=[N-] + O=Cc1cc[c]cc1, 88.8
- C-C: [N-]=[N+]=Nc1cc[c]cc1 + [CH]=O (formyl radical), 100.1
- C-H: [N-]=[N+]=Nc1[c]cc(C=O)cc1 + [H] (hydrogen atom), 113.7
- C-H: [N-]=[N+]=Nc1c[c]c(C=O)cc1 + [H] (hydrogen atom), 115.1
- C-H: [N-]=[N+]=Nc1ccc([C]=O)cc1 + [H] (hydrogen atom), 91.0

[SiH3]c1ccc(-c2ccc(Cl)cc2)cc1

- C-Si: [SiH3] + Clc1ccc(-c2cc[c]cc2)cc1, 98.2
- C-C: [SiH3]c1cc[c]cc1 + Clc1cc[c]cc1, 118.6
- C-Cl: [SiH3]c1ccc(-c2cc[c]cc2)cc1 + [Cl] (chlorine atom), 97.2
- Si-H: [SiH2]c1ccc(-c2ccc(Cl)cc2)cc1 + [H] (hydrogen atom), 90.0
- C-H: [SiH3]c1[c]cc(-c2ccc(Cl)cc2)cc1 + [H] (hydrogen atom), 111.2
- C-H: [SiH3]c1c[c]c(-c2ccc(Cl)cc2)cc1 + [H] (hydrogen atom), 112.3
- C-H: [SiH3]c1ccc(-c2[c]cc(Cl)cc2)cc1 + [H] (hydrogen atom), 112.7
- C-H: [SiH3]c1ccc(-c2c[c]c(Cl)cc2)cc1 + [H] (hydrogen atom), 114.4

c1cc(C2CC2)ccc1C1CC1

- C-C: [c]1ccc(C2CC2)cc1 + [CH]1CC1, 112.7
- C-H: [c]1cc(C2CC2)ccc1C1CC1 + [H] (hydrogen atom), 111.8
- C-H: c1cc(C2CC2)ccc1[C]1CC1 + [H] (hydrogen atom), 97.2
- C-H: [CH]1CC1c1ccc(C2CC2)cc1 + [H] (hydrogen atom), 108.1

c1ccc(Oc2ccc(C3CC3)cc2)cc1

- C-O: [c]1ccccc1 (phenyl radical) + [O]c1ccc(C2CC2)cc1, 78.3
- C-O: [O]c1ccccc1 (phenoxy radical) + [c]1ccc(C2CC2)cc1, 81.0
- C-C: [c]1ccc(Oc2ccccc2)cc1 + [CH]1CC1, 113.1
- C-H: [c]1ccc(Oc2ccc(C3CC3)cc2)cc1 + [H] (hydrogen atom), 113.5
- C-H: [c]1cccc(Oc2ccc(C3CC3)cc2)c1 + [H] (hydrogen atom), 112.4
- C-H: [c]1ccccc1Oc1ccc(C2CC2)cc1 + [H] (hydrogen atom), 113.5
- C-H: [c]1cc(C2CC2)ccc1Oc1ccccc1 + [H] (hydrogen atom), 113.5
- C-H: [c]1cc(Oc2ccccc2)ccc1C1CC1 + [H] (hydrogen atom), 112.0
- C-H: c1ccc(Oc2ccc([C]3CC3)cc2)cc1 + [H] (hydrogen atom), 97.3
- C-H: [CH]1CC1c1ccc(Oc2ccccc2)cc1 + [H] (hydrogen atom), 108.1